## Bond dissociation enthalpy by substituent, calculated (isolated molecules, 298.15 K, ±0.5 kcal/mol)

substituent: molecule, product, bond dissociation enthalpy (kcal/mol)
- amino: Nc1ccccc1S, Nc1c[c]ccc1S + [H], 112.6
- benzyl: Sc1ccccc1Cc1ccccc1, Sc1cc[c]cc1Cc1ccccc1 + [H], 113.0
- vinyl: C=Cc1ccccc1S, C=Cc1c[c]ccc1S + [H], 113.1
- mercapto: Sc1ccccc1S, Sc1c[c]ccc1S + [H], 113.1
- aminomethyl: NCc1ccccc1S, NCc1c[c]ccc1S + [H], 113.1
- ethyl: CCc1ccccc1S, CCc1c[c]ccc1S + [H], 113.1
- acetoxy: CC(=O)Oc1ccccc1S, CC(=O)Oc1c[c]ccc1S + [H], 113.3
- bromo: Sc1ccccc1Br, Sc1cc[c]cc1Br + [H], 113.5
- chloro: Sc1ccccc1Cl, Sc1cc[c]cc1Cl + [H], 113.6
- acetyl: CC(=O)c1ccccc1S, CC(=O)c1c[c]ccc1S + [H], 113.6
- methoxycarbonyl: COC(=O)c1ccccc1S, COC(=O)c1c[c]ccc1S + [H], 113.7
- formyl: O=Cc1ccccc1S, O=Cc1c[c]ccc1S + [H], 113.9

- aminomethyl: NCCNC(=O)CCO, NCC[N]C(=O)CCO + [H], 107.5
- hydroxymethyl: O=C(CCO)NCCO, O=C(CCO)[N]CCO + [H], 107.8
- benzyl: O=C(CCO)NCCc1ccccc1, O=C(CCO)[N]CCc1ccccc1 + [H], 108.3
- vinyl: C=CCNC(=O)CCO, C=CC[N]C(=O)CCO + [H], 108.3
- cyclopropyl: O=C(CCO)NCC1CC1, O=C(CCO)[N]CC1CC1 + [H], 108.5
- amino: NCNC(=O)CCO, NC[N]C(=O)CCO + [H], 108.7
- bromo: O=C(CCO)NCBr, O=C(CCO)[N]CBr + [H], 109.0
- ethynyl: C#CCNC(=O)CCO, C#CC[N]C(=O)CCO + [H], 109.4
- cyano: N#CCNC(=O)CCO, N#CC[N]C(=O)CCO + [H], 109.4
- acetamido: CC(=O)NCNC(=O)CCO, CC(=O)NC[N]C(=O)CCO + [H], 110.1
- methoxycarbonyl: COC(=O)CNC(=O)CCO, COC(=O)C[N]C(=O)CCO + [H], 110.2
- methylsulfonyl: CS(=O)(=O)CNC(=O)CCO, CS(=O)(=O)C[N]C(=O)CCO + [H], 112.4

- carboxy: O=C(NC(C(=O)O)C(=O)O)c1ccccc1, O=C(NC(C(=O)O)C(=O)O)c1cc[c]cc1 + [H], 110.8
- dimethylamino: CN(C)C(NC(=O)c1ccccc1)C(=O)O, CN(C)C(NC(=O)c1cc[c]cc1)C(=O)O + [H], 112.9
- amino: NC(NC(=O)c1ccccc1)C(=O)O, NC(NC(=O)c1cc[c]cc1)C(=O)O + [H], 113.0
- ethynyl: C#CC(NC(=O)c1ccccc1)C(=O)O, C#CC(NC(=O)c1cc[c]cc1)C(=O)O + [H], 113.0
- methoxy: COC(NC(=O)c1ccccc1)C(=O)O, COC(NC(=O)c1cc[c]cc1)C(=O)O + [H], 113.0
- trifluoromethyl: O=C(NC(C(=O)O)C(F)(F)F)c1ccccc1, O=C(NC(C(=O)O)C(F)(F)F)c1cc[c]cc1 + [H], 113.0
- chloro: O=C(NC(Cl)C(=O)O)c1ccccc1, O=C(NC(Cl)C(=O)O)c1cc[c]cc1 + [H], 113.0
- carbamoyl: NC(=O)C(NC(=O)c1ccccc1)C(=O)O, NC(=O)C(NC(=O)c1cc[c]cc1)C(=O)O + [H], 113.0
- methoxycarbonyl: COC(=O)C(NC(=O)c1ccccc1)C(=O)O, COC(=O)C(NC(=O)c1cc[c]cc1)C(=O)O + [H], 113.1
- acetyl: CC(=O)C(NC(=O)c1ccccc1)C(=O)O, CC(=O)C(NC(=O)c1cc[c]cc1)C(=O)O + [H], 113.1
- nitro: O=C(NC(C(=O)O)[N+](=O)[O-])c1ccccc1, O=C(NC(C(=O)O)[N+](=O)[O-])c1cc[c]cc1 + [H], 113.1
- methylthio: CSC(NC(=O)c1ccccc1)C(=O)O, CSC(NC(=O)c1cc[c]cc1)C(=O)O + [H], 113.2